## Bonds broken and formed, computed (gas phase, 298.15 K, bond dissociation enthalpies in kcal/mol, machine-learned potential, ±0.5 kcal/mol)

CC(=O)Nc1nccc(C(C)C)n1 + Cl -> CC(C)c1ccnc(Cl)n1 + CC(N)=O; broken C-N in CC(=O)Nc1nccc(C(C)C)n1 112.7, Cl-H in Cl 103.0; formed C-Cl in CC(C)c1ccnc(Cl)n1 93.5, N-H in CC(N)=O 111.6; ΔH 215.7 - 205.1 = 10.6 kcal/mol

CC(=O)Nc1nccc(F)n1 + Br -> CC(=O)Nc1nccc(Br)n1 + F; broken C-F in CC(=O)Nc1nccc(F)n1 126.5, Br-H in Br 87.2; formed C-Br in CC(=O)Nc1nccc(Br)n1 77.1, F-H in F 136.3; ΔH 213.7 - 213.4 = 0.3 kcal/mol

CC(=O)Nc1nccc(S)n1 + [H][H] -> CC(N)=O + Sc1ccncn1; broken N-C in CC(=O)Nc1nccc(S)n1 112.9, H-H in [H][H] 104.1; formed N-H in CC(N)=O 111.6, C-H in Sc1ccncn1 108.9; ΔH 217.0 - 220.5 = -3.5 kcal/mol